Vibrations, calculated (isolated molecules, harmonic)

CC(C)(c1nnc(CCO)nc1/C=N/O)[C@H](N)S(C)(=O)=O, C11H19N5O4S

Vibrational wavenumbers, cm⁻¹: 18, 22, 31, 37, 67, 97, 106, 126, 134, 165, 177, 182, 206, 220, 224, 234, 245, 253, 264, 276, 300, 311, 312, 326, 340, 355, 394, 413, 429, 448, 454, 473, 508, 519, 554, 574, 590, 601, 668, 690, 695, 731, 773, 805, 829, 850, 881, 885, 949, 952, 960, 971, 977, 986, 1002, 1030, 1037, 1077, 1078, 1109, 1129, 1130, 1156, 1179, 1199, 1213, 1224, 1244, 1250, 1277, 1291, 1318, 1345, 1346, 1352, 1382, 1398, 1399, 1402, 1425, 1444, 1455, 1459, 1464, 1466, 1476, 1489, 1500, 1515, 1517, 1522, 1548, 1568, 1674, 1682, 3006, 3038, 3046, 3056, 3058, 3104, 3108, 3111, 3122, 3131, 3146, 3150, 3161, 3165, 3170, 3510, 3597, 3746, 3832
Zero-point energy: 201.0 kcal/mol
Entropy at 298.15 K (vibrations below 60 cm^-1 counted as 60): 646.0 J/(mol K)
Rotational constants (GHz): 0.315, 0.246, 0.165

CC(C)(c1nnc(CCO)nc1/C=N\O)[C@H](N)S(C)(=O)=O, C11H19N5O4S

Vibrational wavenumbers, cm⁻¹: 23, 30, 49, 58, 84, 98, 104, 121, 147, 176, 181, 199, 211, 228, 245, 252, 263, 274, 295, 307, 323, 329, 336, 346, 356, 370, 395, 408, 425, 458, 484, 495, 525, 539, 544, 567, 604, 625, 645, 698, 722, 736, 781, 790, 846, 858, 878, 889, 906, 936, 951, 956, 977, 980, 998, 1005, 1032, 1074, 1078, 1108, 1119, 1127, 1157, 1170, 1204, 1211, 1227, 1251, 1259, 1277, 1308, 1321, 1340, 1348, 1353, 1370, 1390, 1397, 1403, 1405, 1428, 1444, 1444, 1456, 1463, 1475, 1489, 1500, 1511, 1516, 1529, 1545, 1560, 1676, 1699, 3017, 3039, 3046, 3059, 3060, 3096, 3103, 3108, 3118, 3122, 3151, 3162, 3177, 3189, 3198, 3500, 3584, 3775, 3823
Zero-point energy: 201.6 kcal/mol
Entropy at 298.15 K (vibrations below 60 cm^-1 counted as 60): 633.7 J/(mol K)
Rotational constants (GHz): 0.424, 0.210, 0.188

NS(=O)(=O)c1nnco1, C2H3N3O3S

Vibrational wavenumbers, cm⁻¹: 49, 122, 166, 286, 322, 357, 393, 464, 525, 571, 653, 664, 722, 870, 916, 962, 977, 993, 1094, 1122, 1210, 1242, 1321, 1454, 1540, 1560, 1599, 3303, 3543, 3659
Zero-point energy: 46.7 kcal/mol
Entropy at 298.15 K (vibrations below 60 cm^-1 counted as 60): 370.1 J/(mol K)
Rotational constants (GHz): 3.334, 1.104, 0.997

COC(c1ccccc1)c1ccccc1, C14H14O

Vibrational wavenumbers, cm⁻¹: 20, 32, 59, 92, 149, 161, 208, 236, 269, 298, 368, 408, 409, 440, 471, 548, 621, 626, 628, 661, 709, 713, 752, 772, 847, 860, 861, 883, 932, 944, 989, 991, 1006, 1007, 1009, 1018, 1019, 1048, 1050, 1097, 1104, 1151, 1172, 1173, 1186, 1195, 1198, 1215, 1225, 1231, 1292, 1329, 1344, 1352, 1364, 1380, 1478, 1484, 1490, 1499, 1518, 1530, 1532, 1633, 1635, 1651, 1655, 2970, 3002, 3066, 3144, 3167, 3168, 3179, 3181, 3187, 3192, 3196, 3204, 3207, 3221
Zero-point energy: 152.0 kcal/mol
Entropy at 298.15 K (vibrations below 60 cm^-1 counted as 60): 473.2 J/(mol K)
Rotational constants (GHz): 0.980, 0.429, 0.356

C[C@H]1SC[C@H]([C@](C)(CCl)C/N=N/c2cncs2)[C@@H]1Oc1nnns1, C13H17ClN6OS3

Vibrational wavenumbers, cm⁻¹: 16, 24, 37, 49, 59, 61, 83, 96, 111, 117, 123, 134, 163, 184, 202, 234, 241, 258, 260, 267, 273, 303, 317, 334, 348, 355, 382, 422, 480, 486, 526, 528, 545, 569, 593, 597, 613, 647, 662, 674, 687, 708, 729, 746, 776, 785, 809, 832, 839, 890, 893, 900, 901, 921, 935, 946, 964, 993, 1000, 1021, 1037, 1067, 1084, 1102, 1104, 1136, 1141, 1152, 1156, 1192, 1194, 1223, 1245, 1256, 1261, 1266, 1272, 1311, 1320, 1331, 1334, 1340, 1344, 1353, 1360, 1391, 1402, 1413, 1418, 1426, 1477, 1482, 1492, 1496, 1501, 1504, 1510, 1516, 1532, 1556, 3012, 3024, 3035, 3039, 3085, 3087, 3097, 3097, 3110, 3116, 3121, 3128, 3143, 3159, 3174, 3225, 3236
Zero-point energy: 193.3 kcal/mol
Entropy at 298.15 K (vibrations below 60 cm^-1 counted as 60): 677.3 J/(mol K)
Rotational constants (GHz): 0.245, 0.151, 0.120

N#CCCOC(=N)C[SiH3], C5H10N2OSi

Vibrational wavenumbers, cm⁻¹: 9, 46, 59, 113, 129, 180, 195, 326, 354, 373, 442, 523, 536, 580, 616, 691, 799, 813, 839, 855, 887, 922, 940, 964, 968, 1023, 1058, 1104, 1124, 1151, 1194, 1258, 1305, 1367, 1381, 1432, 1455, 1478, 1494, 1698, 2256, 2261, 2288, 2300, 3064, 3074, 3087, 3124, 3130, 3152, 3531
Zero-point energy: 91.4 kcal/mol
Entropy at 298.15 K (vibrations below 60 cm^-1 counted as 60): 432.7 J/(mol K)
Rotational constants (GHz): 1.736, 0.993, 0.721